# Reaction enthalpies from bond strengths (calculated, isolated molecules, 298.15 K, bond dissociation enthalpies in kJ/mol, machine-learned potential, ±2 kJ/mol)

C=CC(C)CCC=O + hydrogen chloride, Cl → vinyl chloride, C=CCl + CCCCC=O
Broken: C-C in C=CC(C)CCC=O 416.6, Cl-H in hydrogen chloride, Cl 431.1
Formed: C-Cl in vinyl chloride, C=CCl 396.0, C-H in CCCCC=O 412.6
ΔH = 847.7 - 808.6 = 39.1 kJ/mol